Calculated enthalpies of isomers (gas phase, 298.15 K)

C18H24N2O2 (±0.3 kcal/mol):

isomer,relative enthalpy (kcal/mol)
O=C(OC1Cc2ccccc2C1)N1CC[C@@H]2NCCC[C@@H]2C1,1.5
O=C(OC1Cc2ccccc2C1)N1CC[C@@H]2NCCC[C@H]2C1,0.0

C7H11NS (±0.19 kcal/mol):

isomer,relative enthalpy (kcal/mol)
CS[C@@H]1CC[C@H](C#N)C1,0.3
CS[C@@H]1CC[C@@H](C#N)C1,0.0

C15H22O2S2 (±0.8 kcal/mol):

isomer,relative enthalpy (kcal/mol)
C[C@@H](O[C@@H]1CC[C@@H](S)CCS1)c1ccc(CO)cc1,17.7
CS[C@@]1(S)Cc2c(C)ccc(C(C)(C)C)c2O[C@@H]1O,0.0

C14H14FN (±0.3 kcal/mol):

isomer,relative enthalpy (kcal/mol)
C=C[C@@H](C#N)C[C@H](C=C)c1ccc(F)cc1,0.7
C=C[C@@H](C#N)C[C@@H](C=C)c1ccc(F)cc1,0.0